## Computed bond dissociation enthalpies (isolated molecules, 298.15 K, ±0.6 kcal/mol)

### C=CC1(C(=O)c2ccc3snnc3n2)CCNc2cnccc21

bond	radicals formed	bond dissociation enthalpy (kcal/mol)
C-H	C=CC1(C(=O)c2[c]cc3snnc3n2)CCNc2cnccc21 + [H]	115.5
C-H	C=CC1(C(=O)c2c[c]c3snnc3n2)CCNc2cnccc21 + [H]	112.7
C-H	C=CC1(C(=O)c2ccc3snnc3n2)CCNc2cnc[c]c21 + [H]	112.5
C-H	[CH]=CC1(C(=O)c2ccc3snnc3n2)CCNc2cnccc21 + [H]	111.5
C-H	C=[C]C1(C(=O)c2ccc3snnc3n2)CCNc2cnccc21 + [H]	108.9
C-H	C=CC1(C(=O)c2ccc3snnc3n2)CCNc2cn[c]cc21 + [H]	108.6
C-H	C=CC1(C(=O)c2ccc3snnc3n2)CCNc2[c]nccc21 + [H]	106.3
C-H	C=CC1(C(=O)c2ccc3snnc3n2)[CH]CNc2cnccc21 + [H]	98.9
C-C	C=CC1([C]=O)CCNc2cnccc21 + [c]1ccc2snnc2n1	92.8
C-H	C=CC1(C(=O)c2ccc3snnc3n2)C[CH]Nc2cnccc21 + [H]	90.7
N-H	C=CC1(C(=O)c2ccc3snnc3n2)CC[N]c2cnccc21 + [H]	87.6
C-C	[CH]=C + O=C([C]1CCNc2cnccc21)c1ccc2snnc2n1	81.6
C-C	C=C[C]1CCNc2cnccc21 + O=[C]c1ccc2snnc2n1	62.2

### C[Si](C)(C)C=COCC=O

bond	radicals formed	bond dissociation enthalpy (kcal/mol)
C-H	C[Si](C)(C)C=[C]OCC=O + [H]	108.7
C-Si	C[Si](C)C + [CH]=COCC=O	105.8
C-H	C[Si](C)(C)[C]=COCC=O + [H]	103.2
C-H	[CH2][Si](C)(C)C=COCC=O + [H]	101.4
C-O	[CH]=C[Si](C)(C)C + [O]CC=O	100.0
C-Si	[CH3] + C[Si](C)C=COCC=O	91.7
C-H	C[Si](C)(C)C=COC[C]=O + [H]	90.0
C-H	C[Si](C)(C)C=CO[CH]C=O + [H]	85.6
C-C	[CH2]OC=C[Si](C)(C)C + [CH]=O	80.1
C-O	C[Si](C)(C)C=C[O] + [CH2]C=O	56.3

### COC(=O)CNC(=O)CC(=O)OC

bond	radicals formed	bond dissociation enthalpy (kcal/mol)
N-H	COC(=O)C[N]C(=O)CC(=O)OC + [H]	110.9
C-O	COC(=O)CNC(=O)C[C]=O + C[O]	101.3
C-O	C[O] + COC(=O)CC(=O)NC[C]=O	100.5
C-H	[CH2]OC(=O)CC(=O)NCC(=O)OC + [H]	100.1
C-H	[CH2]OC(=O)CNC(=O)CC(=O)OC + [H]	99.8
C-N	COC(=O)C[NH] + COC(=O)C[C]=O	99.4
C-N	[CH2]C(=O)OC + COC(=O)CC([NH])=O	94.0
C-H	COC(=O)[CH]C(=O)NCC(=O)OC + [H]	93.1
C-C	[CH2]C(=O)NCC(=O)OC + CO[C]=O	90.9
C-O	COC(=O)CNC(=O)CC([O])=O + [CH3]	89.7
C-O	[CH3] + COC(=O)CC(=O)NCC([O])=O	88.6
C-C	CO[C]=O + [CH2]NC(=O)CC(=O)OC	86.0
C-H	COC(=O)[CH]NC(=O)CC(=O)OC + [H]	85.4
C-C	COC(=O)CN[C]=O + [CH2]C(=O)OC	84.4